**Geometry, calculated (isolated molecules, Å, at the energy minimum)**

**CC(C)[C@@H]1CC[C@@H]1CN, C8H17N**

26
CC(C)[C@@H]1CC[C@@H]1CN
H 0.445 0.648 2.328
H -0.320 -1.987 -1.861
C 1.045 -0.245 2.153
H -1.945 2.678 -1.479
H 1.678 0.302 0.182
C -1.169 0.455 -0.124
H -2.128 2.995 0.098
H -2.471 -0.820 -1.359
C 2.042 -1.787 0.447
N -1.434 2.901 -0.634
H 1.567 -2.658 0.904
C -0.289 -0.962 -1.499
H 0.558 -1.079 2.664
H 0.018 2.102 0.605
H 0.496 -0.425 -2.032
C -0.179 -0.737 0.026
H -0.694 -1.555 0.542
H -1.941 0.533 0.645
H 0.238 1.768 -1.096
H 3.027 -1.669 0.898
H 2.020 -0.092 2.616
H 2.177 -1.997 -0.614
H -1.801 0.524 -2.298
C -0.512 1.817 -0.304
C 1.183 -0.547 0.665
C -1.610 -0.163 -1.473

Rotational constants (GHz): 2.397, 1.084, 0.850

**CC(C)[C@@H]1CC[C@H]1O, C7H14O**

22
CC(C)[C@@H]1CC[C@H]1O
H 1.101 -0.757 2.166
H -0.083 1.879 2.743
C 0.306 0.089 0.214
C -0.560 -0.785 -0.670
H 1.257 2.567 -0.369
C 0.318 -0.133 1.745
H -1.574 -0.759 -0.254
H -0.652 -0.495 2.089
C -0.127 1.540 0.503
H -0.954 0.798 -2.105
C -0.608 -0.235 -2.090
H -0.722 -2.868 -1.251
H 1.491 1.700 1.939
H 1.337 0.099 -0.160
H 0.389 -0.256 -2.537
C 0.443 1.397 1.924
C -0.072 -2.228 -0.655
H -1.268 -0.831 -2.720
H 0.935 -2.291 -1.073
H -0.040 -2.627 0.359
H -1.216 1.604 0.529
O 0.298 2.592 -0.328

Rotational constants (GHz): 2.945, 1.562, 1.102

**CC(C)[C@@H]1CC[C@@H]1c1ccc(N)cc1, C13H19N**

33
CC(C)[C@@H]1CC[C@@H]1c1ccc(N)cc1
H 2.247 2.573 2.105
H 1.913 -0.911 -2.302
H 1.760 3.122 0.501
H -0.631 -2.458 1.041
C 2.350 0.786 -0.869
H 1.073 0.543 3.165
C -2.380 -1.972 -0.082
H -4.862 -1.653 -0.727
C 1.398 2.671 1.425
H -2.464 0.127 -2.729
H 3.221 -1.207 -1.144
C 0.246 0.704 2.469
C -2.067 -0.433 -1.891
C -0.716 -0.350 -1.582
H -4.648 -0.583 -1.975
H -0.087 0.283 -2.195
H -3.020 -2.622 0.501
C -1.028 -1.878 0.217
C 1.756 0.385 0.499
H -0.473 1.366 2.953
H 0.684 3.358 1.879
H 2.569 0.172 1.201
C -0.163 -1.065 -0.517
H 3.328 1.262 -0.872
C 2.273 -0.694 -1.298
C -2.920 -1.243 -1.142
N -4.268 -1.381 -1.492
H -0.243 -0.253 2.294
H -0.087 1.446 0.490
H 1.534 -1.846 0.471
C 0.761 1.310 1.170
C 1.287 -0.975 -0.134
H 1.656 1.414 -1.430

Rotational constants (GHz): 1.162, 0.427, 0.383

**CC(C)[C@@H]1CC[C@@H]1c1ccncc1, C12H17N**

30
CC(C)[C@@H]1CC[C@@H]1c1ccncc1
C -0.085 -0.226 1.350
H -0.469 1.370 2.906
H -0.817 1.833 1.234
C 1.666 -0.478 -1.779
C -2.503 -0.814 1.460
H -0.064 2.584 -3.167
C 1.139 0.420 -0.853
C 1.320 1.401 1.524
H -0.066 -2.237 -0.551
H -0.734 -2.875 0.955
C -0.938 -2.223 0.103
H -1.446 -0.180 -0.288
C -1.255 -0.813 0.585
C 1.255 0.146 0.616
C 0.426 1.711 -2.755
H 1.957 1.222 2.389
H 1.625 2.331 1.048
H -2.349 -1.438 2.343
H 2.180 -1.369 -1.444
C 0.507 1.548 -1.377
H -2.759 0.190 1.797
H 0.083 2.305 -0.733
C -0.173 1.225 1.869
H -1.777 -2.646 -0.449
H 1.949 -0.921 -3.861
H 2.056 -0.577 0.768
H 0.165 -0.895 2.179
C 1.537 -0.227 -3.139
H -3.358 -1.214 0.914
N 0.926 0.848 -3.642

Rotational constants (GHz): 1.242, 0.581, 0.500

**C[C@@H]1CC[C@H]1C(C)(C)C, C9H18**

27
C[C@@H]1CC[C@H]1C(C)(C)C
H -0.212 2.926 -0.717
H -1.853 -2.338 1.341
C 0.996 0.737 -2.119
H 0.580 2.669 0.837
H 0.520 -2.086 2.105
H -1.829 0.752 1.593
H 1.979 0.684 -2.583
C -0.250 0.081 -0.504
H 0.977 -1.381 -1.585
H -1.177 0.617 -0.741
C -1.610 -1.750 0.455
H -2.517 -1.237 0.130
H 1.529 3.165 -0.562
H 0.361 1.404 -2.703
H 1.092 -2.205 0.445
H -1.309 -2.438 -0.336
H 1.798 0.699 -0.111
H -0.158 0.889 2.147
C 0.265 -0.584 -1.801
H 1.567 -0.831 1.450
C -0.945 0.182 1.885
C -0.498 -0.747 0.757
H -0.470 -0.948 -2.516
C 0.747 -1.508 1.209
C 0.692 2.544 -0.239
C 0.917 1.096 -0.619
H -1.192 -0.391 2.780

Rotational constants (GHz): 2.263, 1.248, 1.016

**C[C@@H]1CC[C@@H]1C(F)F, C6H10F2**

18
C[C@@H]1CC[C@@H]1C(F)F
H 0.740 -2.300 0.681
C 0.363 -1.448 0.121
F -1.627 -0.732 2.360
C 1.352 -0.662 -0.768
C 0.679 0.653 -0.302
H 1.341 -0.865 -1.837
C 0.111 -0.143 0.904
H 2.373 -0.747 -0.399
H -2.039 0.058 0.588
H -0.522 -1.756 -0.434
H -0.963 1.963 -0.854
H 0.772 -0.065 1.767
C -0.366 1.157 -1.283
C -1.282 0.137 1.368
F -1.361 1.392 1.894
H -1.043 0.359 -1.592
H 0.120 1.537 -2.181
H 1.353 1.463 -0.031

Rotational constants (GHz): 3.202, 1.546, 1.193